**Geometry, calculated (isolated molecules, Å, at the energy minimum)**

23
C6H15NS
H 1.449 -1.227 0.430
N 0.586 1.517 2.220
H 1.518 1.222 0.386
C -0.774 0.225 -0.668
H 0.538 1.094 3.139
H -0.553 1.265 -0.425
H -1.803 0.172 -1.028
C 0.808 -0.667 1.116
C 1.428 0.703 1.341
H 0.017 1.929 -2.883
H -1.256 -0.178 1.335
H -1.063 -2.651 1.258
H -2.154 -2.071 -0.001
C -0.188 0.920 -3.235
H 0.386 0.735 -4.140
S 0.321 -0.299 -2.014
H 2.446 0.566 1.722
C -0.623 -0.646 0.577
H -0.517 -2.570 -0.418
H 0.994 2.433 2.349
C -1.119 -2.067 0.339
H 0.808 -1.221 2.060
H -1.248 0.818 -3.460

Structure: CSC[C@@H](C)CCN

32
C11H15N3O3
C 1.289 -0.523 0.156
C -4.416 -1.891 -0.361
N 0.771 3.061 -0.467
H 1.411 -3.266 0.242
H 1.738 3.312 -0.360
N 2.338 -1.390 0.409
C 3.601 -0.823 0.824
H -3.045 0.143 -0.625
C 1.511 0.848 -0.010
H -4.687 -2.882 -0.709
H 1.486 -2.647 1.898
O -1.262 4.041 -0.924
H -4.799 -1.141 -1.050
C 2.020 -2.701 0.944
H -4.874 -1.731 0.615
O 0.642 5.243 -0.805
H 4.001 -0.170 0.050
H -0.004 5.928 -1.003
H 2.947 -3.247 1.092
H 2.500 1.268 0.096
H 3.524 -0.249 1.756
C -1.058 -0.148 -0.259
N -2.389 -0.580 -0.390
H 4.314 -1.630 0.971
H -0.248 -2.059 0.182
C -0.023 -1.019 0.044
O -2.258 -2.815 0.078
C -0.842 1.220 -0.448
C -0.069 4.088 -0.747
C -2.914 -1.831 -0.208
C 0.450 1.700 -0.315
H -1.654 1.890 -0.677

Structure: CC(=O)Nc1cc(NC(=O)O)cc(N(C)C)c1

28
C8H6ClF8N3O2
C 0.295 -0.442 0.589
H 1.160 3.229 -1.449
H -1.499 -0.482 -2.428
F 3.199 -1.962 -0.356
C -1.796 -0.216 1.205
O 1.618 -0.716 0.415
C -0.610 -0.900 1.520
C 0.637 2.637 -0.701
C -1.048 0.285 -3.064
Cl -3.295 -0.385 1.985
N -0.347 0.451 -0.190
N -0.704 1.503 -2.340
F -0.674 -0.510 4.215
H -1.538 1.955 -1.985
O -0.427 -1.872 2.467
F 1.455 2.435 0.359
C 0.200 1.294 -1.267
F 0.172 -2.477 4.446
F 1.302 -0.912 3.490
F 1.401 -2.934 0.317
F -0.435 3.335 -0.265
H -1.746 0.535 -3.858
H 1.094 0.782 -1.625
H -0.147 -0.124 -3.520
C 0.090 -1.436 3.648
C 1.893 -1.861 -0.277
F 1.386 -1.813 -1.510
N -1.635 0.603 0.180

Structure: CN[C@@H](C(F)F)n1nc(Cl)c(OC(F)(F)F)c1OC(F)(F)F

23
C9H11NO2
H 0.346 -2.784 -0.648
C 0.543 1.264 -0.557
H 1.181 3.089 0.412
C 0.025 -0.020 -0.389
C 0.779 2.096 0.531
C -0.225 -0.911 -1.581
H -2.048 -1.832 -0.851
H -2.318 -0.358 -1.780
C 0.624 -2.180 -1.512
O 1.191 3.601 2.744
C -0.257 -0.461 0.907
O 0.460 2.046 4.062
H 1.684 -1.942 -1.429
C -0.030 0.351 2.008
C 0.487 1.621 1.798
H 0.074 -0.351 -2.470
H 0.766 1.620 -1.554
H -1.879 -1.860 -2.604
H 0.475 -2.785 -2.405
N 0.731 2.488 2.955
H -0.659 -1.453 1.063
C -1.707 -1.257 -1.713
H -0.244 0.021 3.012

Structure: CC(C)c1ccc([N+](=O)[O-])cc1

14
C7H3BrO3
C 1.871 -1.466 -0.448
C 0.941 -0.365 -0.187
C -0.066 1.567 0.178
C -0.992 0.559 0.215
H 1.962 -3.310 -0.643
O 3.051 -1.299 -0.624
C 1.193 0.969 -0.084
H 2.150 1.448 -0.182
C -2.384 0.571 0.431
Br -0.415 3.374 0.419
C -3.575 0.610 0.618
O 1.267 -2.663 -0.468
O -0.378 -0.633 -0.008
H -4.624 0.638 0.782

Structure: C#Cc1oc(C(=O)O)cc1Br

16
C5H7ClF2O
C 0.959 -0.614 -0.901
Cl 2.299 0.547 -1.105
H -0.344 -1.350 0.611
H -1.693 -0.088 2.191
C 0.476 -0.635 0.543
C 0.015 0.700 1.050
H -0.562 0.730 -1.741
F -1.126 -1.184 -1.761
H 1.292 -0.993 1.171
O -1.240 1.162 0.535
F 0.334 -0.358 -3.152
H 1.348 -1.589 -1.187
C -0.138 -0.259 -1.888
H -1.234 1.644 2.604
H 0.768 1.476 1.110
C -1.154 0.811 1.919

Structure: FC(F)[C@@H](Cl)C[C@@H]1CO1